## Electron affinities of radicals (calculated, gas phase, 298.15 K, from a machine-learned potential, ±2 kJ/mol)

| radical | anion | electron affinity (kJ/mol) |
| --- | --- | --- |
| [NH]c1cccc(NCS)c1 | [NH-]c1cccc(NCS)c1 | 173 |
| Nc1cccc([N]CS)c1 | Nc1cccc([N-]CS)c1 | 191 |
| Nc1cccc(NC[S])c1 | Nc1cccc(NC[S-])c1 | 236 |